**Calculated geometry (gas phase, Å, at the energy minimum)**

28
C12H7F3N6
H 0.769 -1.536 2.323
C 0.982 -1.409 1.268
H -0.107 1.118 -2.482
H 3.940 -4.130 0.115
F -0.802 3.522 -2.968
C -0.300 0.895 -1.444
C 1.917 -2.202 0.722
H -0.970 0.093 2.300
C -1.539 1.292 0.617
C -2.145 2.606 -1.274
H 2.178 -2.141 -0.326
C -1.315 1.600 -0.743
C -0.765 0.297 1.258
N 3.338 -4.450 3.087
F -2.233 2.022 -3.546
F -2.900 3.998 -3.012
N 2.472 -3.448 2.799
N -2.485 1.914 1.379
C 0.433 -0.062 -0.801
H -3.736 3.958 -0.792
C -2.024 3.044 -2.706
H 1.204 -0.581 -1.353
C -3.072 3.182 -0.445
N -3.234 2.837 0.860
N 4.001 -4.811 2.041
C 0.211 -0.385 0.570
N 3.561 -4.029 1.040
C 2.620 -3.193 1.513

Structure: FC(F)(F)c1cnnc2cc(/C=C/c3nnn[nH]3)ccc12

10
C3HF3N2S
N 0.355 -1.547 1.984
H 1.873 0.649 0.204
F -1.117 -0.226 -2.062
C 1.104 -0.007 0.574
C -0.744 0.605 -1.087
N 1.354 -0.814 1.643
F 0.143 1.459 -1.596
C -0.161 -0.134 0.072
S -0.982 -1.287 0.994
F -1.823 1.303 -0.727

Structure: FC(F)(F)c1cnns1

25
C8H10F3N3O
C 1.336 2.334 1.582
H -0.066 1.493 2.989
H 1.688 3.088 2.282
N -1.246 0.256 -2.322
C 1.284 -0.041 1.029
H 3.111 1.187 0.982
F -0.449 -3.939 -1.993
H 1.305 2.784 0.589
H -0.872 2.462 1.749
F -1.898 -3.496 -3.525
C -1.353 -1.785 -2.032
C -1.560 -3.249 -2.266
O -0.583 0.959 -0.221
C -0.904 -0.016 -1.049
H -0.874 -0.200 1.456
C -0.143 0.521 1.098
C 2.204 1.073 1.572
F -2.526 -3.728 -1.477
H 1.522 -0.304 -0.000
N -1.545 -0.896 -2.977
H 2.508 0.836 2.593
H 1.359 -0.957 1.610
C -0.043 1.782 1.936
N -0.955 -1.309 -0.819
H -1.300 1.144 -2.784

Structure: FC(F)(F)c1n[nH]c(OC2CCCC2)n1

27
C11H8F3N5
C -1.016 1.909 0.919
C 4.664 -2.470 -1.381
C 2.790 -1.583 -0.867
H -4.750 0.909 -0.689
C 3.745 -3.492 -1.378
N -3.647 2.176 0.689
N 4.062 -1.284 -1.061
H -3.997 2.569 1.551
H -1.997 -1.476 -0.704
H 1.653 -3.339 -0.948
F -1.577 3.919 1.949
C -2.713 0.422 0.095
C 1.747 -0.650 -0.511
C -2.341 1.642 0.660
H 3.838 -4.543 -1.576
N 0.544 -1.070 -0.381
C -4.167 0.840 0.226
H 2.039 0.388 -0.369
N 2.556 -2.910 -1.048
C -0.530 3.152 1.603
H -4.714 0.294 0.992
F 0.263 3.883 0.821
C -1.785 -0.511 -0.269
F 0.151 2.880 2.716
H 5.716 -2.529 -1.594
C -0.444 -0.133 -0.013
N -0.089 1.006 0.567

Structure: FC(F)(F)c1nc(/N=C/c2ncc[nH]2)cc2c1NC2